Heats of reaction, calculated (isolated molecules, 298.15 K, ±0.4 to 0.8 kcal/mol)

reaction	reaction enthalpy (kcal/mol)	ΔG (kcal/mol)
COC(=O)c1cnc(Cl)c(CN)c1 + hydrogen chloride (Cl) -> COC(=O)c1cncc(CN)c1 + chlorine (ClCl)	31.4	30.6
methylamine (CN) + COC(=O)c1cncc(C)c1 -> COC(=O)c1cncc(CN)c1 + methane (C)	-3.7	-1.3
COC(=O)c1cnc([N+](=O)[O-])c(CN)c1 + water (O) -> COC(=O)c1cncc(CN)c1 + nitric acid (O[N+](=O)[O-])	27.4	25.7
methanol (CO) + NCc1cncc(C(=O)O)c1 -> COC(=O)c1cncc(CN)c1 + water (O)	-5.0	-3.8
[N-]=[N+]=NC=Cc1ccccc1[N+](=O)[O-] + water (O) -> [N-]=[N+]=NC=Cc1ccccc1 + nitric acid (O[N+](=O)[O-])	26.2	24.5
[N-]=[N+]=NC1CC=CCC1c1ccccc1 -> [N-]=[N+]=NC=Cc1ccccc1 + 1,3-butadiene (C=CC=C)	37.1	21.9
[N-]=[N+]=NCC(Br)c1ccccc1 -> [N-]=[N+]=NC=Cc1ccccc1 + hydrogen bromide (Br)	12.0	0.9
C=CN=[N+]=[N-] + toluene (Cc1ccccc1) -> [N-]=[N+]=NC=Cc1ccccc1 + methane (C)	-6.6	-4.0
CSCNC(=O)c1cccc(S(C)=O)c1 + water (O) -> CSCNC(=O)c1cccc(SC)c1 + hydrogen peroxide (OO)	50.3	49.0
CSc1cccc(C(=O)NC(Cl)SC)c1 + hydrogen chloride (Cl) -> CSCNC(=O)c1cccc(SC)c1 + chlorine (ClCl)	27.8	27.3
CSCNC(=O)c1cccc(SCCl)c1 + hydrogen chloride (Cl) -> CSCNC(=O)c1cccc(SC)c1 + chlorine (ClCl)	26.2	25.5
CSc1cccc(C(=O)NCS(C)=O)c1 + water (O) -> CSCNC(=O)c1cccc(SC)c1 + hydrogen peroxide (OO)	52.4	50.6
O=CC(P)Cl + hydrogen chloride (Cl) -> O=CCP + chlorine (ClCl)	25.6	25.2
CN=CCP + water (O) -> O=CCP + methylamine (CN)	4.7	3.4
ON=CCP + water (O) -> O=CCP + hydroxylamine (NO)	12.5	11.0
OC(O)CP -> O=CCP + water (O)	6.2	-5.4
CC(CC(C)(C)O)OC(=O)CBr -> C=C(C)CC(C)OC(=O)CBr + water (O)	12.4	0.1
C=C(C)CC(CCl)OC(=O)CBr + hydrogen chloride (Cl) -> C=C(C)CC(C)OC(=O)CBr + chlorine (ClCl)	26.7	26.0
C=C(C)CC + CCOC(=O)CBr -> C=C(C)CC(C)OC(=O)CBr + methane (C)	-6.6	-3.8
CC(CC(C)(C)Cl)OC(=O)CBr -> C=C(C)CC(C)OC(=O)CBr + hydrogen chloride (Cl)	16.1	4.8